Reaction enthalpies from bond strengths, calculated (isolated molecules, 298.15 K, bond dissociation enthalpies in kJ/mol, from a machine-learned potential, ±2 kJ/mol)

C=CCNC=C[N+](=O)[O-] + chloromethane, CCl → CC=C[N+](=O)[O-] + C=CCNCl: ΔH 121.1 kJ/mol
  broken: C-N in C=CCNC=C[N+](=O)[O-] 464.8, C-Cl in chloromethane, CCl 349.7
  formed: C-C in CC=C[N+](=O)[O-] 442.2, N-Cl in C=CCNCl 251.2

NC(=O)c1cncs1 + chloromethane, CCl → CC(=O)c1cncs1 + NCl: ΔH 143.2 kJ/mol
  broken: C-N in NC(=O)c1cncs1 408.1, C-Cl in chloromethane, CCl 349.7
  formed: C-C in CC(=O)c1cncs1 358.2, N-Cl in NCl 256.4

N#Cc1coc(C=O)n1 + water, O → N#Cc1coc(O)n1 + formaldehyde, C=O: ΔH 40.4 kJ/mol
  broken: C-C in N#Cc1coc(C=O)n1 428.3, O-H in water, O 496.4
  formed: C-O in N#Cc1coc(O)n1 515.8, C-H in formaldehyde, C=O 368.5